Bond dissociation enthalpy by substituent, calculated (gas phase, 298.15 K, ±0.02 eV)

substituent: molecule; product; bond dissociation enthalpy (eV)
- vinyl: C=CCC(O)CP(C)(C)=O; [CH2]C=C + CP(C)(=O)C[CH]O; 3.059
- carboxy: CP(C)(=O)CC(O)CC(=O)O; CP(C)(=O)C[CH]O + [CH2]C(=O)O; 3.563
- methoxycarbonyl: COC(=O)CC(O)CP(C)(C)=O; [CH2]C(=O)OC + CP(C)(=O)C[CH]O; 3.567
- H: CC(O)CP(C)(C)=O; [CH3] + CP(C)(=O)C[CH]O; 3.685
- bromo: CP(C)(=O)CC(O)CBr; CP(C)(=O)C[CH]O + [CH2]Br; 3.705

- dihydroxyboryl: CC(N)B(O)O; [CH3] + N[CH]B(O)O; 3.139
- ethyl: CCC(C)N; CC[CH]N + [CH3]; 3.619
- cyanomethyl: CC(N)CC#N; [CH3] + N#CC[CH]N; 3.643
- 2-hydroxyethyl: CC(N)CCO; [CH3] + N[CH]CCO; 3.686
- phenoxy: CC(N)Oc1ccccc1; [CH3] + N[CH]Oc1ccccc1; 3.854

- amino: CS(=O)(=O)c1c[nH]c(N)n1; CS(=O)(=O)C1=C[N]C(N)=N1 + [H]; 3.630
- tert-butyl: CC(C)(C)c1nc(S(C)(=O)=O)c[nH]1; CC(C)(C)C1=NC(S(C)(=O)=O)=C[N]1 + [H]; 4.207
- trifluoromethyl: CS(=O)(=O)c1c[nH]c(C(F)(F)F)n1; CS(=O)(=O)C1=C[N]C(C(F)(F)F)=N1 + [H]; 4.407
- acetyl: CC(=O)c1nc(S(C)(=O)=O)c[nH]1; CC(=O)C1=NC(S(C)(=O)=O)=C[N]1 + [H]; 4.554
- methylsulfonyl: CS(=O)(=O)c1c[nH]c(S(C)(=O)=O)n1; CS(=O)(=O)C1=C[N]C(S(C)(=O)=O)=N1 + [H]; 4.561